Computed reaction enthalpies from bond strengths (isolated molecules, 298.15 K, bond dissociation enthalpies in kJ/mol, machine-learned potential, ±2 kJ/mol)

CC(=O)Nc1cnccc1[N+](=O)[O-] + methane (C) → CC(=O)Nc1cnccc1C + O=[NH+][O-]: ΔH 7 kJ/mol
  broken: C-N in CC(=O)Nc1cnccc1[N+](=O)[O-] 296, C-H in methane (C) 438
  formed: C-C in CC(=O)Nc1cnccc1C 433, N-H in O=[NH+][O-] 294

CC(=S)c1ccc(C#N)cc1 + hydrogen sulfide (S) → methanethiol (CS) + N#Cc1ccc(C=S)cc1: ΔH 34 kJ/mol
  broken: C-C in CC(=S)c1ccc(C#N)cc1 344, S-H in hydrogen sulfide (S) 380
  formed: C-S in methanethiol (CS) 311, C-H in N#Cc1ccc(C=S)cc1 379